Calculated conformers (isolated molecules, atoms numbered as in the SMILES, hydrogens last, ±0.4 kJ/mol):

CC(C)(C)[C@@]1(Cl)CCCCCN1

conformer  shape              relative energy (kJ/mol)
1          C1-C2-C5-Cl6 -52°  0.00
2          C1-C2-C5-Cl6 178°  32.68

CC(C)(C)[C@@]1(Cl)CCN1COc1ccccc1

conformer  shape                                                                              relative energy (kJ/mol)
1          C1-C2-C5-Cl6 -59°; C8-N9-C10-O11 64°; N9-C10-O11-C12 74°; C10-O11-C12-C13 -180°    0.00
2          C1-C2-C5-Cl6 178°; C8-N9-C10-O11 129°; N9-C10-O11-C12 174°; C10-O11-C12-C13 -175°  1.18
3          C1-C2-C5-Cl6 59°; C8-N9-C10-O11 83°; N9-C10-O11-C12 63°; C10-O11-C12-C13 -114°     1.24
4          C1-C2-C5-Cl6 -63°; C8-N9-C10-O11 74°; N9-C10-O11-C12 64°; C10-O11-C12-C13 -141°    2.58
5          C1-C2-C5-Cl6 63°; C8-N9-C10-O11 -39°; N9-C10-O11-C12 179°; C10-O11-C12-C13 1°      7.19

CC(C)(C)[C@@]1(Cl)CCO[C@@H]1NN

conformer  shape                                                         relative energy (kJ/mol)
1          C1-C2-C5-Cl6 171°; O9-C10-N11-N12 55°; C10-N11-N12-H28 84°    0.00
2          C1-C2-C5-Cl6 170°; O9-C10-N11-N12 65°; C10-N11-N12-H28 -79°   0.52
3          C1-C2-C5-Cl6 171°; O9-C10-N11-N12 -42°; C10-N11-N12-H28 -87°  8.32